Calculated positions (Å), relaxed molecules. Atoms in the order of the SMILES, hydrogens last

C#C/C=C/OCC(=C)S(C)(=O)=O

Bonds of each atom but hydrogen, with their lengths:
C1: C2 1.209, H13 1.061
C2: C1 1.209, C3 1.422
C3: C2 1.422, C4 1.342, H14 1.079
C4: C3 1.342, O5 1.351, H15 1.080
O5: C4 1.351, C6 1.424
C6: O5 1.424, C7 1.494, H16 1.092, H17 1.092
C7: C6 1.494, C8 1.331, S9 1.776
C8: C7 1.331, H18 1.082, H19 1.079
S9: C7 1.776, C10 1.763, O11 1.433, O12 1.434
C10: S9 1.763, H20 1.086, H21 1.088, H22 1.085
O11: S9 1.433
O12: S9 1.434

C3=C4 E: C2 and O5 on opposite sides

atom x y z
C1 1.300 0.060 -5.111
C2 1.040 -0.149 -3.949
C3 0.731 -0.418 -2.587
C4 0.786 0.563 -1.673
O5 0.529 0.460 -0.351
C6 0.159 -0.834 0.114
C7 -0.088 -0.750 1.585
C8 0.651 -1.359 2.509
S9 -1.550 0.107 2.117
C10 -1.145 1.816 1.961
O11 -1.746 -0.170 3.509
O12 -2.573 -0.200 1.160
H13 1.527 0.250 -6.130
H14 0.449 -1.427 -2.327
H15 1.062 1.572 -1.941
H16 0.968 -1.541 -0.082
H17 -0.747 -1.161 -0.401
H18 1.519 -1.938 2.222
H19 0.384 -1.300 3.553
H20 -0.330 2.046 2.641
H21 -2.048 2.352 2.246
H22 -0.875 2.023 0.931

FC(F)(F)c1ccc(/C=N\Cc2ccco2)cc1

Bonds of each atom but hydrogen, with their lengths:
F1: C2 1.337
C2: F1 1.337, F3 1.341, F4 1.336, C5 1.500
F3: C2 1.341
F4: C2 1.336
C5: C2 1.500, C6 1.390, C18 1.390
C6: C5 1.390, C7 1.387, H19 1.080
C7: C6 1.387, C8 1.396, H20 1.082
C8: C7 1.396, C9 1.485, C17 1.398
C9: C8 1.485, N10 1.275, H21 1.089
N10: C9 1.275, C11 1.454
C11: N10 1.454, C12 1.489, H22 1.094, H23 1.091
C12: C11 1.489, C13 1.356, O16 1.361
C13: C12 1.356, C14 1.434, H24 1.076
C14: C13 1.434, C15 1.353, H25 1.076
C15: C14 1.353, O16 1.363, H26 1.074
O16: C12 1.361, C15 1.363
C17: C8 1.398, C18 1.388, H27 1.081
C18: C5 1.390, C17 1.388, H28 1.080

C9=N10 Z: C8 and C11 on the same side

atom x y z
F1 1.552 4.956 -0.945
C2 1.014 3.942 -1.631
F3 1.652 3.887 -2.809
F4 -0.256 4.263 -1.892
C5 1.122 2.644 -0.886
C6 2.198 2.424 -0.034
C7 2.320 1.201 0.609
C8 1.364 0.200 0.427
C9 1.562 -1.088 1.140
N10 0.719 -1.819 1.756
C11 -0.669 -1.399 1.858
C12 -1.505 -2.170 0.897
C13 -1.221 -3.079 -0.068
C14 -2.477 -3.439 -0.659
C15 -3.419 -2.718 -0.008
O16 -2.845 -1.935 0.949
C17 0.297 0.428 -0.447
C18 0.179 1.646 -1.103
H19 2.930 3.202 0.125
H20 3.160 1.022 1.267
H21 2.592 -1.441 1.156
H22 -0.816 -0.327 1.695
H23 -1.000 -1.629 2.872
H24 -0.242 -3.453 -0.310
H25 -2.650 -4.138 -1.458
H26 -4.487 -2.645 -0.093
H27 -0.426 -0.354 -0.632
H28 -0.646 1.819 -1.778